**Conformers (calculated, gas phase, atoms numbered as in the SMILES, hydrogens last, machine-learned potential, ±0.004 eV)**

COC[C@H](O)C(=O)Cc1ccncc1:

conformer: shape | energy above the lowest (eV)
1: C1-O2-C3-C4 178°; O2-C3-C4-O5 -166°; C3-C4-O5-H21 -119°; C3-C4-C6-O7 114°; C4-C6-C8-C9 -69°; hydrogen bond O5-H···O7 1.97 Å | 0.000
2: C1-O2-C3-C4 -180°; O2-C3-C4-O5 55°; C3-C4-O5-H21 -40°; C3-C4-C6-O7 -55°; C4-C6-C8-C9 -77°; hydrogen bond O5-H···O2 2.16 Å | 0.007
3: C1-O2-C3-C4 175°; O2-C3-C4-O5 70°; C3-C4-O5-H21 -109°; C3-C4-C6-O7 117°; C4-C6-C8-C9 92°; hydrogen bond O5-H···O7 2.03 Å | 0.008
4: C1-O2-C3-C4 175°; O2-C3-C4-O5 -56°; C3-C4-O5-H21 43°; C3-C4-C6-O7 -71°; C4-C6-C8-C9 -76°; hydrogen bond O5-H···O2 2.19 Å | 0.019
5: C1-O2-C3-C4 -79°; O2-C3-C4-O5 82°; C3-C4-O5-H21 -130°; C3-C4-C6-O7 126°; C4-C6-C8-C9 -56°; hydrogen bond O5-H···O7 1.99 Å | 0.034

CC(=O)[C@H](N)C(=O)NCN(C)C:

1: C1-C2-C4-N5 -171°; C2-C4-N5-H17 3°; C2-C4-C6-O7 -67°; C4-C6-N8-C9 -177°; C6-N8-C9-N10 98°; hydrogen bond N5-H···O3 2.08 Å; hydrogen bond N8-H···N5 2.10 Å | 0.000
2: C1-C2-C4-N5 -178°; C2-C4-N5-H17 9°; C2-C4-C6-O7 -72°; C4-C6-N8-C9 178°; C6-N8-C9-N10 -108°; hydrogen bond N5-H···O3 2.07 Å; hydrogen bond N8-H···N5 2.12 Å | 0.048
3: C1-C2-C4-N5 -176°; C2-C4-N5-H17 9°; C2-C4-C6-O7 -72°; C4-C6-N8-C9 177°; C6-N8-C9-N10 -110°; hydrogen bond N5-H···O3 2.08 Å; hydrogen bond N8-H···N5 2.12 Å | 0.049
4: C1-C2-C4-N5 -164°; C2-C4-N5-H17 -10°; C2-C4-C6-O7 -58°; C4-C6-N8-C9 -176°; C6-N8-C9-N10 112°; hydrogen bond N5-H···O3 2.12 Å; hydrogen bond N8-H···N5 2.09 Å | 0.050
5: C1-C2-C4-N5 170°; C2-C4-N5-H17 140°; C2-C4-C6-O7 -78°; C4-C6-N8-C9 -172°; C6-N8-C9-N10 87°; hydrogen bond N5-H···O3 2.09 Å; hydrogen bond N8-H···N5 2.16 Å | 0.088

C=C[C@H](O/C=C/N(C)C)C(N)=O:

1: C1-C2-C3-O4 -3°; C2-C3-O4-C5 161°; C3-O4-C5-C6 14°; C5-C6-N7-C8 7°; C2-C3-C10-N11 95° | 0.000
2: C1-C2-C3-O4 3°; C2-C3-O4-C5 83°; C3-O4-C5-C6 137°; C5-C6-N7-C8 -140°; C2-C3-C10-N11 121° | 0.023
3: C1-C2-C3-O4 -4°; C2-C3-O4-C5 160°; C3-O4-C5-C6 153°; C5-C6-N7-C8 8°; C2-C3-C10-N11 105° | 0.025
4: C1-C2-C3-O4 -126°; C2-C3-O4-C5 68°; C3-O4-C5-C6 135°; C5-C6-N7-C8 -138°; C2-C3-C10-N11 110° | 0.052
5: C1-C2-C3-O4 -134°; C2-C3-O4-C5 168°; C3-O4-C5-C6 172°; C5-C6-N7-C8 -137°; C2-C3-C10-N11 92° | 0.081

C=C[C@H](O/C=C\N(C)C)C(N)=O:

1: C1-C2-C3-O4 -6°; C2-C3-O4-C5 157°; C3-O4-C5-C6 130°; C5-C6-N7-C8 -166°; C2-C3-C10-N11 114° | 0.000
2: C1-C2-C3-O4 144°; C2-C3-O4-C5 161°; C3-O4-C5-C6 131°; C5-C6-N7-C8 67°; C2-C3-C10-N11 103° | 0.052
3: C1-C2-C3-O4 -131°; C2-C3-O4-C5 165°; C3-O4-C5-C6 130°; C5-C6-N7-C8 67°; C2-C3-C10-N11 100° | 0.060
4: C1-C2-C3-O4 -3°; C2-C3-O4-C5 159°; C3-O4-C5-C6 -58°; C5-C6-N7-C8 -53°; C2-C3-C10-N11 104° | 0.154

CC#C[C@H](N)C(=O)NCC(N)=O:

1: C3-C4-N5-H17 36°; C3-C4-C6-O7 -78°; C4-C6-N8-C9 -178°; C6-N8-C9-C10 81°; N8-C9-C10-N11 -66°; hydrogen bond N11-H···O7 2.03 Å | 0.000
2: C3-C4-N5-H17 -38°; C3-C4-C6-O7 -40°; C4-C6-N8-C9 175°; C6-N8-C9-C10 83°; N8-C9-C10-N11 -66°; hydrogen bond N8-H···N5 2.12 Å; hydrogen bond N11-H···O7 2.02 Å | 0.003
3: C3-C4-N5-H17 37°; C3-C4-C6-O7 -80°; C4-C6-N8-C9 -175°; C6-N8-C9-C10 -83°; N8-C9-C10-N11 64°; hydrogen bond N11-H···O7 2.01 Å | 0.004
4: C3-C4-N5-H17 78°; C3-C4-C6-O7 -43°; C4-C6-N8-C9 178°; C6-N8-C9-C10 -82°; N8-C9-C10-N11 67°; hydrogen bond N11-H···O7 2.02 Å | 0.006
5: C3-C4-N5-H17 -168°; C3-C4-C6-O7 162°; C4-C6-N8-C9 -176°; C6-N8-C9-C10 -83°; N8-C9-C10-N11 69°; hydrogen bond N11-H···O7 2.04 Å | 0.006

CO/N=C/C=C/C(C)(C)C:

1: C1-O2-N3-C4 -180°; N3-C4-C5-C6 180°; C5-C6-C7-C8 0° | 0.000
2: C1-O2-N3-C4 -177°; N3-C4-C5-C6 22°; C5-C6-C7-C8 -121° | 0.145